Bond dissociation enthalpy by substituent (computed, isolated molecules, 298.15 K, ±0.6 kcal/mol)

substituent: molecule, product, bond dissociation enthalpy (kcal/mol)
acetamido: C#CCNC(=O)c1cccc(NC(C)=O)c1, C#CCNC(=O)c1cc[c]c(NC(C)=O)c1 + [H], 113.2
ethyl: C#CCNC(=O)c1cccc(CC)c1, C#CCNC(=O)c1cc[c]c(CC)c1 + [H], 112.7
methyl: C#CCNC(=O)c1cccc(C)c1, C#CCNC(=O)c1cc[c]c(C)c1 + [H], 112.7
cyano: C#CCNC(=O)c1cccc(C#N)c1, C#CCNC(=O)c1cc[c]c(C#N)c1 + [H], 114.8
cyclopropyl: C#CCNC(=O)c1cccc(C2CC2)c1, C#CCNC(=O)c1cc[c]c(C2CC2)c1 + [H], 112.5
phenyl: C#CCNC(=O)c1cccc(-c2ccccc2)c1, C#CCNC(=O)c1cc[c]c(-c2ccccc2)c1 + [H], 112.7
carbamoyl: C#CCNC(=O)c1cccc(C(N)=O)c1, C#CCNC(=O)c1cc[c]c(C(N)=O)c1 + [H], 111.2
acetoxy: C#CCNC(=O)c1cccc(OC(C)=O)c1, C#CCNC(=O)c1cc[c]c(OC(C)=O)c1 + [H], 114.9

acetyl: CC(=O)c1ccc2c([N+](=O)[O-])c[nH]c2c1, CC(=O)c1[c]c2[nH]cc([N+](=O)[O-])c2cc1 + [H], 114.0
chloro: O=[N+]([O-])c1c[nH]c2cc(Cl)ccc12, O=[N+]([O-])c1c[nH]c2[c]c(Cl)ccc12 + [H], 115.9
ethynyl: C#Cc1ccc2c([N+](=O)[O-])c[nH]c2c1, C#Cc1[c]c2[nH]cc([N+](=O)[O-])c2cc1 + [H], 115.3
ethyl: CCc1ccc2c([N+](=O)[O-])c[nH]c2c1, CCc1[c]c2[nH]cc([N+](=O)[O-])c2cc1 + [H], 113.9
trifluoromethyl: O=[N+]([O-])c1c[nH]c2cc(C(F)(F)F)ccc12, O=[N+]([O-])c1c[nH]c2[c]c(C(F)(F)F)ccc12 + [H], 115.6
fluoro: O=[N+]([O-])c1c[nH]c2cc(F)ccc12, O=[N+]([O-])c1c[nH]c2[c]c(F)ccc12 + [H], 116.8
methoxy: COc1ccc2c([N+](=O)[O-])c[nH]c2c1, COc1[c]c2[nH]cc([N+](=O)[O-])c2cc1 + [H], 114.4
aminomethyl: NCc1ccc2c([N+](=O)[O-])c[nH]c2c1, NCc1[c]c2[nH]cc([N+](=O)[O-])c2cc1 + [H], 114.5

isopropyl: CC(C)N1CCN(C(=O)O)CC1, CC(C)N1[CH]CN(C(=O)O)CC1 + [H], 92.2
fluoro: O=C(O)N1CCN(F)CC1, O=C(O)N1C[CH]N(F)CC1 + [H], 97.4
cyclopropyl: O=C(O)N1CCN(C2CC2)CC1, O=C(O)N1C[CH]N(C2CC2)CC1 + [H], 87.2
acetamido: CC(=O)NN1CCN(C(=O)O)CC1, CC(=O)NN1[CH]CN(C(=O)O)CC1 + [H], 95.2
H: O=C(O)N1CCNCC1, O=C(O)N1C[CH]NCC1 + [H], 93.1
acetoxy: CC(=O)ON1CCN(C(=O)O)CC1, CC(=O)ON1[CH]CN(C(=O)O)CC1 + [H], 96.7
dimethylamino: CN(C)N1CCN(C(=O)O)CC1, CN(C)N1[CH]CN(C(=O)O)CC1 + [H], 95.8
phenyl: O=C(O)N1CCN(c2ccccc2)CC1, O=C(O)N1C[CH]N(c2ccccc2)CC1 + [H], 89.3